Geometry (calculated, gas phase, Å, at the energy minimum)

37
C11H20ClF3N2
C -1.5980 -0.7106 0.8504
C 2.0841 -0.0884 -0.1043
C -0.2213 1.1615 -0.4418
H 1.5618 -0.5640 1.9341
C 0.5950 -2.0542 0.7025
H -2.0679 1.7022 -2.3264
N 2.9776 -1.9324 1.1206
H 1.2735 0.3325 -2.6213
F -1.3030 2.9304 1.4896
C -1.9631 0.6571 -2.0016
H 0.1841 1.6163 -3.1508
H -1.8378 -1.0015 -0.1674
H 0.9305 -3.0587 0.9657
H -0.4868 -1.5449 2.4990
C 1.7711 -1.1057 1.0000
C -0.7081 -1.7891 1.4551
N -0.5889 0.3552 -1.6070
H -0.2050 0.6710 1.6599
H -0.5070 2.2094 -0.6143
C -1.9091 1.7385 1.3752
F -2.9858 1.9232 0.6013
H -2.2390 0.0089 -2.8313
C 0.2337 0.5798 -2.7940
H 0.4012 -2.0695 -0.3717
H 3.1246 0.2147 0.0201
H 1.3550 1.6699 0.8729
H -1.2839 -2.7161 1.4737
H -2.5318 -0.6745 1.4118
C 1.2804 1.2072 -0.1092
H 2.8495 -2.6348 1.8377
H 3.7711 -1.3679 1.3961
H 2.0225 -0.5971 -1.0639
F -2.3617 1.4203 2.5971
C -0.9520 0.6825 0.8635
H -0.1444 -0.0723 -3.5800
Cl 2.1415 2.4103 -1.1511
H -2.6625 0.4910 -1.1902
SMILES: CN(C)[C@H]1[C@@H](C(F)(F)F)CCC[C@@H](N)C[C@H]1Cl

33
C8H12BN5O6S
H 0.7830 -0.5594 -0.9893
O -0.5569 -0.1783 -3.6902
H 1.8684 -3.2266 0.6748
N 2.9415 -0.5222 4.7288
S -0.0537 -2.5161 1.6133
C 0.3449 -0.7321 1.6024
H -0.6925 -0.0244 -4.6298
N 0.8824 -3.1806 0.4737
C -1.4119 2.2575 -5.9934
H -1.5569 -0.1113 0.8959
H -0.3766 2.9322 -1.0328
C -0.2026 1.5564 0.6616
H -1.5379 2.3346 -7.0432
N 2.3451 -0.6040 3.4982
C -1.2866 2.2277 -4.7972
O 0.0867 -0.2503 2.9263
H -1.9020 2.2270 -0.4956
O 0.4026 -3.0073 2.8677
O 0.8410 -0.1040 5.0248
N 2.1409 -0.2399 5.6407
H 0.6138 -3.0249 -0.4842
H 0.8786 1.7130 0.6316
C -0.8375 2.0284 -0.6404
O -1.1450 2.1684 -3.5063
C 1.0974 -0.3440 3.7613
C -0.5085 0.0579 0.6454
H 1.4090 -0.6400 1.3826
H -0.8788 -1.1605 -1.1356
C -0.2719 -0.3122 -0.8209
N -0.6372 0.8980 -1.5479
H -0.6027 2.0616 1.5365
B -0.7754 0.9316 -2.9345
O -1.4008 -2.6564 1.1757
SMILES: C#COB(O)N1CC[C@H]([C@@H](Oc2nnno2)S(N)(=O)=O)C1

38
C14H20BrClOSi
Si 2.0983 -0.1228 -0.5924
H -0.4832 1.3923 0.5933
H -4.4269 -0.4372 0.9571
H 3.3457 0.4422 1.5156
C -2.4841 -0.4153 0.0636
H 1.8401 2.1240 1.5651
C 0.3309 -0.4956 0.0315
Cl -2.6264 1.1275 2.2871
C 2.4299 -1.3969 -1.9126
C -3.8755 -0.5560 0.0348
H 1.8925 2.3702 -0.6277
H 2.3692 -2.4084 -1.5077
H 0.4412 2.7463 2.4325
C 0.4963 0.5925 2.3426
H 1.4013 1.6411 -2.1555
C -2.4377 -0.8476 -2.3180
C -3.8141 -0.9705 -2.3281
H 3.4307 -1.2644 -2.3271
O -0.4179 -0.4763 -1.2058
C 2.1284 1.5842 -1.3444
H 0.3116 -1.5232 0.4209
Br -1.6827 -1.7509 2.4230
C 3.3851 -0.3278 0.7477
H 1.7083 -1.3148 -2.7243
C -1.7675 -0.5812 -1.1214
C -1.7477 -0.1012 1.3279
H -0.1567 0.4886 3.2075
H -1.8517 -0.9593 -3.2187
H 1.2256 -0.2156 2.4194
H 1.7857 2.0301 3.3211
H -4.3240 -1.1810 -3.2574
C 1.1844 1.9490 2.4165
H -5.6165 -0.9328 -1.1478
H 3.2888 -1.2994 1.2355
C -4.5414 -0.8310 -1.1443
H 3.1138 1.7990 -1.7616
C -0.3299 0.4135 1.0618
H 4.3760 -0.2912 0.2905
SMILES: CC[C@H]1[C@H]([Si](C)(C)C)Oc2ccccc2[C@@]1(Cl)Br

38
C14H20BrClOSi
H 0.3008 -0.2474 -1.7533
H -1.4419 -2.1475 -2.9548
H 0.4004 -4.3441 -0.9785
C 0.7559 3.7094 -0.3572
C -1.9161 -2.3001 -1.9843
H 1.3867 -0.9877 3.5338
H -0.2237 -0.3025 1.7696
C 0.0106 -0.3856 -0.7039
H 2.0098 -0.7373 -0.0099
Si -0.6765 -2.1564 -0.5996
C 0.7588 -3.3187 -0.8745
H -2.0301 -3.4687 0.9741
H -2.3855 -3.2848 -1.9917
H -2.4525 4.7708 -0.4643
O -1.0783 0.5191 -0.4359
H 2.7389 -0.6898 2.4394
H -0.8107 -2.5559 1.8596
C 1.2048 -0.0245 0.1773
C -1.8348 2.7282 -0.4415
H 1.3064 -3.0657 -1.7839
H -0.1297 5.6554 -0.4049
C -1.5152 -2.5077 1.0295
H 1.7689 4.0838 -0.3154
C -0.3087 4.5905 -0.4025
H -2.2596 -1.7437 1.2566
C 0.5541 2.3260 -0.3469
H 1.4635 -3.2984 -0.0423
C 1.6929 1.3485 -0.2941
C 0.8263 -0.0297 1.6732
C -1.6117 4.0923 -0.4359
H -2.7017 -1.5519 -1.8739
H 1.6099 -2.0028 2.1110
H -2.8333 2.3169 -0.4801
H 0.9100 0.9769 2.0818
C -0.7577 1.8401 -0.4127
C 1.6905 -0.9818 2.4877
Cl 2.4383 1.1972 -1.9289
Br 3.1403 1.9777 0.8772
SMILES: CC[C@H]1[C@@H]([Si](C)(C)C)Oc2ccccc2[C@@]1(Cl)Br